# Isomers (calculated, isolated molecules, 298.15 K)

## C7H9N3O (±0.009 eV)

| isomer | ΔH relative to the lowest isomer listed (eV) |
| --- | --- |
| c1[nH]nc2c1O[C@@H]1CCN[C@H]21 | 0.000 |
| c1[nH]nc2c1O[C@@H]1CCN[C@@H]21 | 0.856 |

## C6H10N2O (±0.018 eV)

| isomer | ΔH relative to the lowest isomer listed (eV) |
| --- | --- |
| C=C(C)C(=N)CC(N)=O | 0.000 |
| CCC(=O)N(C)CC#N | 0.096 |
| N#CCCC(=O)CCN | 0.213 |
| N#CCC[C@@H](C=O)CN | 0.466 |
| N#C[C@@H](CC=O)CCN | 0.532 |
| C[C@@H](CO)n1cccn1 | 0.538 |
| C=C(C)[C@@H]1C(=O)N[C@@H]1N | 0.578 |
| C=C[C@@](N)(O)CCC#N | 0.589 |
| C=CNC(=O)NC1CC1 | 0.694 |
| N#C[C@@H]1C[C@@H](CN)CO1 | 0.761 |
| CN(C)C/C(O)=C\C#N | 0.903 |
| NC(=O)[C@@H]1C[N@@]1C1CC1 | 1.457 |

## C6H12N2 (±0.008 eV)

| isomer | ΔH relative to the lowest isomer listed (eV) |
| --- | --- |
| C1CN[C@@H]2CN[C@@H]2C1 | 0.000 |
| C1CN[C@@H]2CN[C@H]2C1 | 0.379 |

## C12H23N6O3PSSi (±0.015 eV)

| isomer | ΔH relative to the lowest isomer listed (eV) |
| --- | --- |
| CN([C@@H](C#N)[P@](C)c1nccnn1)[C@H](CO)S(=O)(=O)N[Si](C)(C)C | 0.000 |
| CN([C@@H](C#N)[P@@](C)c1nccnn1)[C@H](CO)S(=O)(=O)N[Si](C)(C)C | 0.042 |
| CN([C@@H](C#N)[P@](C)c1nccnn1)[C@@H](CO)S(=O)(=O)N[Si](C)(C)C | 0.088 |
| CN([C@@H](C#N)[P@@](C)c1nccnn1)[C@@H](CO)S(=O)(=O)N[Si](C)(C)C | 0.141 |

## C5H10O2Si (±0.008 eV)

| isomer | ΔH relative to the lowest isomer listed (eV) |
| --- | --- |
| CC(=O)/C=C/[C@@H](O)[SiH3] | 0.000 |
| CC(=O)/C=C\[C@@H](O)[SiH3] | 0.013 |

## C7H14O2S (±0.009 eV)

| isomer | ΔH relative to the lowest isomer listed (eV) |
| --- | --- |
| CS[C@@H]1CCC[C@@H](CO)O1 | 0.000 |
| CS[C@@H]1CCC[C@H](CO)O1 | 0.034 |